Conformers (calculated, gas phase, atoms numbered as in the SMILES, hydrogens last, ±0.1 kcal/mol)

C=NC(=O)C[C@@H]1CO1:

conformer: shape, ΔE (kcal/mol)
1: C1-N2-C3-O4 78°; N2-C3-C5-C6 105°; C3-C5-C6-C7 38°, 0.00
2: C1-N2-C3-O4 66°; N2-C3-C5-C6 41°; C3-C5-C6-C7 130°, 0.58
3: C1-N2-C3-O4 -54°; N2-C3-C5-C6 -163°; C3-C5-C6-C7 151°, 0.62
4: C1-N2-C3-O4 -53°; N2-C3-C5-C6 180°; C3-C5-C6-C7 -97°, 0.81
5: C1-N2-C3-O4 -52°; N2-C3-C5-C6 87°; C3-C5-C6-C7 -91°, 1.30

C=NC(=O)CC=O:

1: C1-N2-C3-O4 70°; N2-C3-C5-C6 78°; C3-C5-C6-O7 2°, 0.00
2: C1-N2-C3-O4 -56°; N2-C3-C5-C6 -175°; C3-C5-C6-O7 131°, 0.81
3: C1-N2-C3-O4 -61°; N2-C3-C5-C6 125°; C3-C5-C6-O7 -144°, 1.12
4: C1-N2-C3-O4 -48°; N2-C3-C5-C6 61°; C3-C5-C6-O7 127°, 1.27

C=NC(=O)CCC:

1: C1-N2-C3-O4 54°; N2-C3-C5-C6 169°; C3-C5-C6-C7 -70°, 0.00
2: C1-N2-C3-O4 -52°; N2-C3-C5-C6 67°; C3-C5-C6-C7 59°, 0.70
3: C1-N2-C3-O4 -51°; N2-C3-C5-C6 79°; C3-C5-C6-C7 179°, 0.73
4: C1-N2-C3-O4 0°; N2-C3-C5-C6 180°; C3-C5-C6-C7 179°, 1.47

C=NC(=O)CCCl:

1: C1-N2-C3-O4 60°; N2-C3-C5-C6 44°; C3-C5-C6-Cl7 61°, 0.00
2: C1-N2-C3-O4 57°; N2-C3-C5-C6 157°; C3-C5-C6-Cl7 -70°, 0.06
3: C1-N2-C3-O4 -53°; N2-C3-C5-C6 78°; C3-C5-C6-Cl7 -180°, 1.40
4: C1-N2-C3-O4 0°; N2-C3-C5-C6 180°; C3-C5-C6-Cl7 -180°, 1.62

C=NC(=O)CCl:

1: C1-N2-C3-O4 67°; N2-C3-C5-Cl6 59°, 0.00
2: C1-N2-C3-O4 2°; N2-C3-C5-Cl6 180°, 1.57

C=NC(=O)CO:

1: C1-N2-C3-O4 54°; N2-C3-C5-O6 178°; C3-C5-O6-H11 6°; hydrogen bond O6-H···O4 2.07 Å, 0.00
2: C1-N2-C3-O4 47°; N2-C3-C5-O6 25°; C3-C5-O6-H11 -49°, 2.33
3: C1-N2-C3-O4 -43°; N2-C3-C5-O6 -174°; C3-C5-O6-H11 -176°, 4.97